# Calculated bonds broken and formed (gas phase, 298.15 K, bond dissociation enthalpies in kJ/mol, ±2 kJ/mol)

CN=C(C)C(C)(C)C + hydrogen chloride, Cl -> CC(C)(C)Cl + CC=NC: ΔH 13 kJ/mol
  broken: C-C in CN=C(C)C(C)(C)C 344, Cl-H in hydrogen chloride, Cl 431
  formed: C-Cl in CC(C)(C)Cl 357, C-H in CC=NC 405

CN=C(C)C(F)(F)F + methane, C -> ethane, CC + CN=CC(F)(F)F: ΔH 26 kJ/mol
  broken: C-C in CN=C(C)C(F)(F)F 381, C-H in methane, C 438
  formed: C-C in ethane, CC 377, C-H in CN=CC(F)(F)F 416

CN=C(C)C=O + hydrogen fluoride, F -> O=CF + CC=NC: ΔH 1 kJ/mol
  broken: C-C in CN=C(C)C=O 340, F-H in hydrogen fluoride, F 570
  formed: C-F in O=CF 504, C-H in CC=NC 405

CN=C(C)CC(C)=O + chlorine, ClCl -> CN=C(C)CC(=O)Cl + chloromethane, CCl: ΔH -105 kJ/mol
  broken: C-C in CN=C(C)CC(C)=O 354, Cl-Cl in chlorine, ClCl 242
  formed: C-Cl in CN=C(C)CC(=O)Cl 351, C-Cl in chloromethane, CCl 350

CN=C(C)CCO + chlorine, ClCl -> CN=C(CCl)CCO + hydrogen chloride, Cl: ΔH -105 kJ/mol
  broken: C-H in CN=C(C)CCO 399, Cl-Cl in chlorine, ClCl 242
  formed: C-Cl in CN=C(CCl)CCO 315, H-Cl in hydrogen chloride, Cl 431

CN=C(C)CCl + methane, C -> chloromethane, CCl + CN=C(C)C: ΔH 13 kJ/mol
  broken: Cl-C in CN=C(C)CCl 306, C-H in methane, C 438
  formed: Cl-C in chloromethane, CCl 350, C-H in CN=C(C)C 381